**Calculated electron affinities of radicals (isolated molecules, 298.15 K, from a machine-learned potential, ±0.5 kcal/mol)**

radical          anion             electron affinity (kcal/mol)
N[N]c1cnccc1O    N[N-]c1cnccc1O    35.9
CNC(=O)CO[O]     CNC(=O)CO[O-]     51.9
NNc1cnccc1[O]    NNc1cnccc1[O-]    60.0
[C]#CC1CC(C)CS1  [C-]#CC1CC(C)CS1  70.3
C[N]C(=O)COO     C[N-]C(=O)COO     75.8